Computed bond dissociation enthalpy by substituent (gas phase, 298.15 K, machine-learned potential, ±2 kJ/mol):

substituent: molecule; product; bond dissociation enthalpy (kJ/mol)
H: CC(=O)CC(F)(F)F; C[C]=O + [CH2]C(F)(F)F; 348
methoxy: COCC(=O)CC(F)(F)F; COC[C]=O + [CH2]C(F)(F)F; 349
ethynyl: C#CCC(=O)CC(F)(F)F; C#CC[C]=O + [CH2]C(F)(F)F; 353
phenyl: O=C(Cc1ccccc1)CC(F)(F)F; O=[C]Cc1ccccc1 + [CH2]C(F)(F)F; 353
cyano: N#CCC(=O)CC(F)(F)F; N#CC[C]=O + [CH2]C(F)(F)F; 354
2-furyl: O=C(Cc1ccco1)CC(F)(F)F; O=[C]Cc1ccco1 + [CH2]C(F)(F)F; 355
acetamido: CC(=O)NCC(=O)CC(F)(F)F; CC(=O)NC[C]=O + [CH2]C(F)(F)F; 355
carboxy: O=C(O)CC(=O)CC(F)(F)F; O=[C]CC(=O)O + [CH2]C(F)(F)F; 357

trimethylsilyl: C[Si](C)(C)CC(CN)Oc1ccccc1; C[Si](C)(C)[CH]C(CN)Oc1ccccc1 + [H]; 407
chloro: NCC(CCl)Oc1ccccc1; NCC([CH]Cl)Oc1ccccc1 + [H]; 408
propargyl: C#CCCC(CN)Oc1ccccc1; C#CC[CH]C(CN)Oc1ccccc1 + [H]; 418
fluoromethyl: NCC(CCF)Oc1ccccc1; NCC([CH]CF)Oc1ccccc1 + [H]; 421
trifluoromethyl: NCC(CC(F)(F)F)Oc1ccccc1; NCC([CH]C(F)(F)F)Oc1ccccc1 + [H]; 426
H: CC(CN)Oc1ccccc1; [CH2]C(CN)Oc1ccccc1 + [H]; 427